# Conformers (computed, gas phase, atoms numbered as in the SMILES, hydrogens last, ±0.4 kJ/mol)

## Cc1cccc(C(=O)CC(F)(F)F)c1

conformer: shape | relative energy (kJ/mol)
- 1: C5-C6-C7-O8 180°; C6-C7-C9-C10 -180°; C7-C9-C10-F11 61° | 0.0
- 2: C5-C6-C7-O8 179°; C6-C7-C9-C10 89°; C7-C9-C10-F11 58° | 0.5
- 3: C5-C6-C7-O8 1°; C6-C7-C9-C10 179°; C7-C9-C10-F11 -61° | 0.7
- 4: C5-C6-C7-O8 -3°; C6-C7-C9-C10 91°; C7-C9-C10-F11 178° | 0.9
- 5: C5-C6-C7-O8 4°; C6-C7-C9-C10 85°; C7-C9-C10-F11 175° | 0.9

## CC(=O)N[C@@H]1CC[C@@H](S)C1

- 1: C1-C2-N4-C5 180°; C2-N4-C5-C6 57°; C7-C8-S9-H21 -55° | 0.0
- 2: C1-C2-N4-C5 -177°; C2-N4-C5-C6 64°; C7-C8-S9-H21 60° | 1.3
- 3: C1-C2-N4-C5 -178°; C2-N4-C5-C6 65°; C7-C8-S9-H21 -175° | 1.7
- 4: C1-C2-N4-C5 -177°; C2-N4-C5-C6 -70°; C7-C8-S9-H21 -63° | 4.9
- 5: C1-C2-N4-C5 -174°; C2-N4-C5-C6 -77°; C7-C8-S9-H21 -65° | 5.3

## CC(=O)N[C@@H]1CC[C@H](S)C1

- 1: C1-C2-N4-C5 -179°; C2-N4-C5-C6 -80°; C7-C8-S9-H21 -180° | 0.0
- 2: C1-C2-N4-C5 -173°; C2-N4-C5-C6 -162°; C7-C8-S9-H21 57° | 1.8
- 3: C1-C2-N4-C5 179°; C2-N4-C5-C6 -76°; C7-C8-S9-H21 -36° | 7.2
- 4: C1-C2-N4-C5 179°; C2-N4-C5-C6 -74°; C7-C8-S9-H21 179° | 7.4
- 5: C1-C2-N4-C5 -176°; C2-N4-C5-C6 -159°; C7-C8-S9-H21 -61° | 7.4

## CC(=O)[C@@]1(N(C)Cc2cc3cnccc3cn2)CC[C@@H](P(C)C)C1

- 1: C1-C2-C4-N5 47°; C2-C4-N5-C6 66°; C4-N5-C7-C8 89°; N5-C7-C8-C9 32°; C19-C20-P21-C22 -72° | 0.0
- 2: C1-C2-C4-N5 47°; C2-C4-N5-C6 65°; C4-N5-C7-C8 154°; N5-C7-C8-C9 -20°; C19-C20-P21-C22 -57° | 2.4
- 3: C1-C2-C4-N5 -38°; C2-C4-N5-C6 169°; C4-N5-C7-C8 153°; N5-C7-C8-C9 -16°; C19-C20-P21-C22 167° | 3.3
- 4: C1-C2-C4-N5 -41°; C2-C4-N5-C6 -68°; C4-N5-C7-C8 58°; N5-C7-C8-C9 -111°; C19-C20-P21-C22 173° | 9.4
- 5: C1-C2-C4-N5 59°; C2-C4-N5-C6 57°; C4-N5-C7-C8 -144°; N5-C7-C8-C9 16°; C19-C20-P21-C22 178° | 10.4

## CC[C@@H]1C[C@@H](C(=O)OC)CO1

- 1: C1-C2-C3-C4 179°; C4-C5-C6-O7 16°; C5-C6-O8-C9 -177° | 0.0
- 2: C1-C2-C3-C4 -65°; C4-C5-C6-O7 15°; C5-C6-O8-C9 -177° | 0.8
- 3: C1-C2-C3-C4 -180°; C4-C5-C6-O7 40°; C5-C6-O8-C9 -177° | 0.8
- 4: C1-C2-C3-C4 -66°; C4-C5-C6-O7 3°; C5-C6-O8-C9 -178° | 4.4
- 5: C1-C2-C3-C4 58°; C4-C5-C6-O7 4°; C5-C6-O8-C9 -178° | 6.7

## CC[C@@H]1C[C@H](C(=O)OC)CO1

- 1: C1-C2-C3-C4 179°; C4-C5-C6-O7 -101°; C5-C6-O8-C9 -178° | 0.0
- 2: C1-C2-C3-C4 62°; C4-C5-C6-O7 11°; C5-C6-O8-C9 180° | 0.2
- 3: C1-C2-C3-C4 179°; C4-C5-C6-O7 -17°; C5-C6-O8-C9 177° | 1.2
- 4: C1-C2-C3-C4 -65°; C4-C5-C6-O7 -77°; C5-C6-O8-C9 -177° | 1.8
- 5: C1-C2-C3-C4 -66°; C4-C5-C6-O7 -18°; C5-C6-O8-C9 177° | 1.9